**Calculated vibrations of N#C/C=C\[C@@H]1C[C@H]1Cl, C6H6ClN (isolated molecules, harmonic)**

Vibrational wavenumbers, cm⁻¹: 50, 128, 154, 206, 287, 305, 388, 461, 571, 695, 737, 749, 796, 888, 924, 937, 996, 1029, 1072, 1075, 1111, 1144, 1221, 1273, 1307, 1412, 1445, 1487, 1671, 2269, 3158, 3175, 3196, 3210, 3213, 3257
Zero-point energy: 65.8 kcal/mol
Entropy at 298.15 K (vibrations below 60 cm^-1 counted as 60): 371.8 J/(mol K)
Rotational constants (GHz): 3.275, 0.995, 0.870